# Computed bonds broken and formed (isolated molecules, 298.15 K, bond dissociation enthalpies in kcal/mol, ±0.5 kcal/mol)

C#CCN=CCOC + O (water) → C#CCN=C(O)COC + [H][H] (hydrogen); broken C-H in C#CCN=CCOC 97.3, O-H in O (water) 118.6; formed C-O in C#CCN=C(O)COC 107.1, H-H in [H][H] (hydrogen) 104.1; ΔH 215.9 - 211.2 = 4.7 kcal/mol

C=CC=NCC(C)=O + OO (hydrogen peroxide) → CO (methanol) + C=CC=NCC(=O)O; broken C-C in C=CC=NCC(C)=O 85.8, O-O in OO (hydrogen peroxide) 50.1; formed C-O in CO (methanol) 91.8, C-O in C=CC=NCC(=O)O 110.0; ΔH 135.9 - 201.8 = -65.9 kcal/mol